## Isomers (computed, isolated molecules, 298.15 K)

### C10H14O2S (±0.2 kcal/mol)

{"isomer": "C=C[C@@H](S/C=C/CC(=O)O)C1CC1", "delta_h_relative_to_the_lowest_isomer_listed_kcal_per_mol": 1.6}
{"isomer": "C=C[C@@H](S/C=C\\CC(=O)O)C1CC1", "delta_h_relative_to_the_lowest_isomer_listed_kcal_per_mol": 0.0}

### C11H11ClN2O (±0.7 kcal/mol)

{"isomer": "CC(=O)N[C@@H](Cl)Cc1ccc(C#N)cc1", "delta_h_relative_to_the_lowest_isomer_listed_kcal_per_mol": 2.5}
{"isomer": "COCc1cc(-c2ccc(Cl)cc2)[nH]n1", "delta_h_relative_to_the_lowest_isomer_listed_kcal_per_mol": 34.6}
{"isomer": "CO/C(Cc1ccc(C#N)cc1)=N/CCl", "delta_h_relative_to_the_lowest_isomer_listed_kcal_per_mol": 30.7}
{"isomer": "N#CCCOC(=N)Cc1ccc(Cl)cc1", "delta_h_relative_to_the_lowest_isomer_listed_kcal_per_mol": 22.5}
{"isomer": "COCc1cc(-c2ccc(Cl)cc2)n[nH]1", "delta_h_relative_to_the_lowest_isomer_listed_kcal_per_mol": 33.4}
{"isomer": "N#Cc1ccc(CC[C@@H](Cl)C(N)=O)cc1", "delta_h_relative_to_the_lowest_isomer_listed_kcal_per_mol": 0.0}
{"isomer": "N#Cc1ccc(COC(=N)CCCl)cc1", "delta_h_relative_to_the_lowest_isomer_listed_kcal_per_mol": 23.2}
{"isomer": "N#Cc1ccc(CN(C=O)CCCl)cc1", "delta_h_relative_to_the_lowest_isomer_listed_kcal_per_mol": 15.3}
{"isomer": "CC(=O)NC[C@@H](C#N)c1ccc(Cl)cc1", "delta_h_relative_to_the_lowest_isomer_listed_kcal_per_mol": 5.2}
{"isomer": "CC(=O)N[C@@H](C#N)Cc1ccc(Cl)cc1", "delta_h_relative_to_the_lowest_isomer_listed_kcal_per_mol": 7.3}
{"isomer": "N#CCNC(=O)[C@@H](Cl)Cc1ccccc1", "delta_h_relative_to_the_lowest_isomer_listed_kcal_per_mol": 9.5}
{"isomer": "CO/C(CC#N)=N/Cc1ccc(Cl)cc1", "delta_h_relative_to_the_lowest_isomer_listed_kcal_per_mol": 34.5}

### C8H15NO (±0.2 kcal/mol)

{"isomer": "CO/N=C\\C=C\\C(C)(C)C", "delta_h_relative_to_the_lowest_isomer_listed_kcal_per_mol": 0.6}
{"isomer": "CO/N=C/C=C\\C(C)(C)C", "delta_h_relative_to_the_lowest_isomer_listed_kcal_per_mol": 4.4}
{"isomer": "CO/N=C/C=C/C(C)(C)C", "delta_h_relative_to_the_lowest_isomer_listed_kcal_per_mol": 0.0}
{"isomer": "CO/N=C\\C=C/C(C)(C)C", "delta_h_relative_to_the_lowest_isomer_listed_kcal_per_mol": 5.5}

### C13H16N4OS (±0.8 kcal/mol)

{"isomer": "CC(C)c1cnc(COc2cnc3c(n2)NCC3)s1", "delta_h_relative_to_the_lowest_isomer_listed_kcal_per_mol": 0.0}
{"isomer": "c1snnc1CCc1onc2c1[C@@H]1CCCC[C@@H]1N2", "delta_h_relative_to_the_lowest_isomer_listed_kcal_per_mol": 42.1}
{"isomer": "CCOc1nnc(CC)c2nnc3c(c12)[C@@H](C)CS3", "delta_h_relative_to_the_lowest_isomer_listed_kcal_per_mol": 29.7}

### C12H9N (±0.2 kcal/mol)

{"isomer": "C#Cc1cccc(/C=C\\CC#N)c1", "delta_h_relative_to_the_lowest_isomer_listed_kcal_per_mol": 2.0}
{"isomer": "C#Cc1cccc(/C=C/CC#N)c1", "delta_h_relative_to_the_lowest_isomer_listed_kcal_per_mol": 0.0}

### C5H7BrO3 (±0.4 kcal/mol)

{"isomer": "CO/C(O)=C/C(=O)CBr", "delta_h_relative_to_the_lowest_isomer_listed_kcal_per_mol": 19.3}
{"isomer": "CC(=O)OCC(=O)CBr", "delta_h_relative_to_the_lowest_isomer_listed_kcal_per_mol": 11.6}
{"isomer": "O=C(O)CCC(=O)CBr", "delta_h_relative_to_the_lowest_isomer_listed_kcal_per_mol": 0.0}
{"isomer": "CC(=O)COC(=O)CBr", "delta_h_relative_to_the_lowest_isomer_listed_kcal_per_mol": 13.5}
{"isomer": "COC(=O)CC(=O)CBr", "delta_h_relative_to_the_lowest_isomer_listed_kcal_per_mol": 13.4}

### C15H18O2 (±0.3 kcal/mol)

{"isomer": "COc1ccc([C@@H]2CC[C@H](C3CC3)C2=O)cc1", "delta_h_relative_to_the_lowest_isomer_listed_kcal_per_mol": 0.0}
{"isomer": "COc1ccc([C@@H]2CC[C@@H](C3CC3)C2=O)cc1", "delta_h_relative_to_the_lowest_isomer_listed_kcal_per_mol": 0.0}

### C15H26O2 (±0.3 kcal/mol)

{"isomer": "C[C@@H]1C[C@@H]2CCO[C@@]3(C)CCCC[C@H]3[C@H]2CO1", "delta_h_relative_to_the_lowest_isomer_listed_kcal_per_mol": 4.0}
{"isomer": "C[C@@H]1C[C@@H]2CCO[C@]3(C)CCCC[C@@H]3[C@H]2CO1", "delta_h_relative_to_the_lowest_isomer_listed_kcal_per_mol": 0.0}
{"isomer": "C[C@@H]1C[C@H]2CCO[C@@]3(C)CCCC[C@@H]3[C@@H]2CO1", "delta_h_relative_to_the_lowest_isomer_listed_kcal_per_mol": 6.0}
{"isomer": "C[C@@H]1C[C@H]2CCO[C@@]3(C)CCCC[C@@H]3[C@H]2CO1", "delta_h_relative_to_the_lowest_isomer_listed_kcal_per_mol": 0.8}